## Geometry (computed, isolated molecules, Å, at the energy minimum)

28
C10H15NO2
H -2.7098 2.5485 0.7023
C 1.0588 2.2147 -1.3807
O -0.8256 3.2378 -0.3173
C 1.5188 -1.8205 -0.9478
H 0.6146 -2.2781 -1.3169
H 3.6855 -0.7965 0.0488
C -0.7114 -1.6229 1.1600
C 0.6122 -1.6032 1.3543
N -0.8899 0.9840 -0.6521
C 2.9505 -0.8810 0.8460
H 0.9312 -1.6291 2.3882
H 1.6378 3.0415 -0.9821
C 1.6622 -1.4676 0.3396
H -3.7982 1.0847 1.0870
H -2.8259 -0.9964 -1.1787
H 2.7827 0.1088 1.2738
C -0.2993 2.2200 -0.7203
H 0.9312 2.3692 -2.4517
C -2.0933 0.6580 -0.0192
C -2.4349 -0.7994 -0.1821
H -3.1807 -1.0882 0.5604
H 1.5898 1.2763 -1.2287
H 3.3698 -1.5046 1.6369
C -2.9073 1.4939 0.6332
H 2.3374 -1.6806 -1.6413
H -1.4108 -1.6394 1.9890
O -1.2739 -1.6238 -0.0808
H -0.3215 0.1941 -0.9199
SMILES: C=C(C)/C=C\OCC(=C)NC(C)=O